## Reaction enthalpies from bond strengths, calculated (isolated molecules, 298.15 K, bond dissociation enthalpies in kJ/mol, machine-learned potential, ±2 kJ/mol)

NCCCOP(=O)(O)O + Cl → O=P(O)(O)OCCCCl + N: ΔH 13.3 kJ/mol
  broken: C-N in NCCCOP(=O)(O)O 386.1, Cl-H in Cl 431.1
  formed: C-Cl in O=P(O)(O)OCCCCl 355.3, N-H in N 448.6

CC(C)CCO + Br → CC(C)CC(O)Br + [H][H]: ΔH 31.4 kJ/mol
  broken: C-H in CC(C)CCO 395.0, Br-H in Br 364.7
  formed: C-Br in CC(C)CC(O)Br 292.9, H-H in [H][H] 435.4

CCc1nc(C)co1 + OO → O + Cc1coc(C(C)O)n1: ΔH -268.7 kJ/mol
  broken: H-C in CCc1nc(C)co1 362.3, O-O in OO 209.5
  formed: H-O in O 496.4, C-O in Cc1coc(C(C)O)n1 344.1

COC(=O)C1CC1 + N → NC(=O)C1CC1 + CO: ΔH 17.5 kJ/mol
  broken: C-O in COC(=O)C1CC1 420.6, N-H in N 448.6
  formed: C-N in NC(=O)C1CC1 413.6, O-H in CO 438.1